Computed deprotonation enthalpies (gas phase, 298.15 K, ±0.019 eV):

O=C(C[N+](=O)[O-])NO

| ion formed | atom | deprotonation enthalpy (eV) |
| --- | --- | --- |
| O=C([CH-][N+](=O)[O-])NO | C | 14.079 |
| O=C(C[N+](=O)[O-])[N-]O | N | 14.261 |
| O=C(C[N+](=O)[O-])N[O-] | O | 14.723 |

O=C(C[SiH3])NO

| ion formed | atom | deprotonation enthalpy (eV) |
| --- | --- | --- |
| O=C(C[SiH3])[N-]O | N | 14.728 |
| O=C([CH-][SiH3])NO | C | 15.170 |
| O=C(C[SiH3])N[O-] | O | 15.182 |